Calculated conformers of NS(=O)(=O)[C@H]1[C@H](F)C[C@]1(NC(=O)N[C@@H]1CCN1)C(F)F (gas phase, atoms numbered as in the SMILES, hydrogens last, machine-learned potential, ±0.1 kcal/mol)

conformer	shape	relative energy (kcal/mol)
1	H21-N1-S2-O3 174°; N1-S2-C5-C6 -179°; C8-C9-N10-C11 167°; C9-N10-C11-O12 16°; N10-C11-N13-C14 171°; hydrogen bond N1-H···O12 1.90 Å	0.00
2	H21-N1-S2-O3 -28°; N1-S2-C5-C6 -180°; C8-C9-N10-C11 167°; C9-N10-C11-O12 15°; N10-C11-N13-C14 171°; hydrogen bond N1-H···O12 1.96 Å	0.75
3	H21-N1-S2-O3 174°; N1-S2-C5-C6 179°; C8-C9-N10-C11 170°; C9-N10-C11-O12 9°; N10-C11-N13-C14 -174°; hydrogen bond N1-H···O12 1.91 Å	0.86
4	H21-N1-S2-O3 0°; N1-S2-C5-C6 54°; C8-C9-N10-C11 -65°; C9-N10-C11-O12 -1°; N10-C11-N13-C14 -167°; hydrogen bond N10-H···O3 2.02 Å	2.06
5	H21-N1-S2-O3 0°; N1-S2-C5-C6 60°; C8-C9-N10-C11 -62°; C9-N10-C11-O12 -4°; N10-C11-N13-C14 -12°; hydrogen bond N10-H···O3 2.01 Å	3.16